## Conformers (calculated, gas phase, atoms numbered as in the SMILES, hydrogens last, ±0.1 kcal/mol)

### C=C[C@@H](OC(C)=N)C(=C)C

conformer	shape	energy above the lowest (kcal/mol)
1	C1-C2-C3-O4 130°; C2-C3-O4-C5 -159°; C3-O4-C5-C6 -177°; C2-C3-C8-C9 -95°	0.00
2	C1-C2-C3-O4 1°; C2-C3-O4-C5 -150°; C3-O4-C5-C6 -177°; C2-C3-C8-C9 118°	0.27
3	C1-C2-C3-O4 117°; C2-C3-O4-C5 -86°; C3-O4-C5-C6 177°; C2-C3-C8-C9 114°	0.83
4	C1-C2-C3-O4 2°; C2-C3-O4-C5 -159°; C3-O4-C5-C6 -178°; C2-C3-C8-C9 -94°	0.85
5	C1-C2-C3-O4 -4°; C2-C3-O4-C5 -169°; C3-O4-C5-C6 178°; C2-C3-C8-C9 99°	1.50

### CC(=O)C/C=C/OCB(O)O

conformer	shape	energy above the lowest (kcal/mol)
1	C1-C2-C4-C5 -53°; C2-C4-C5-C6 115°; C5-C6-O7-C8 -160°; C6-O7-C8-B9 -177°; O7-C8-B9-O10 1°	0.00
2	C1-C2-C4-C5 -50°; C2-C4-C5-C6 -109°; C5-C6-O7-C8 172°; C6-O7-C8-B9 177°; O7-C8-B9-O10 0°	0.20
3	C1-C2-C4-C5 85°; C2-C4-C5-C6 25°; C5-C6-O7-C8 -162°; C6-O7-C8-B9 83°; O7-C8-B9-O10 -179°	2.45
4	C1-C2-C4-C5 54°; C2-C4-C5-C6 108°; C5-C6-O7-C8 178°; C6-O7-C8-B9 72°; O7-C8-B9-O10 176°	7.08